Conformers of C=C(C)[C@@H](O)/C=C\C1CC1, calculated (gas phase, atoms numbered as in the SMILES, hydrogens last, ±0.004 eV)

conformer: shape, energy above the lowest (eV)
1: C1-C2-C4-O5 -11°; C2-C4-O5-H17 169°; C2-C4-C6-C7 110°; C6-C7-C8-C9 -144°, 0.000
2: C1-C2-C4-O5 -14°; C2-C4-O5-H17 -52°; C2-C4-C6-C7 103°; C6-C7-C8-C9 59°, 0.075
3: C1-C2-C4-O5 119°; C2-C4-O5-H17 -58°; C2-C4-C6-C7 83°; C6-C7-C8-C9 71°, 0.085
4: C1-C2-C4-O5 115°; C2-C4-O5-H17 -55°; C2-C4-C6-C7 100°; C6-C7-C8-C9 -146°, 0.104
5: C1-C2-C4-O5 129°; C2-C4-O5-H17 174°; C2-C4-C6-C7 105°; C6-C7-C8-C9 138°, 0.112